Conformers (calculated, gas phase, atoms numbered as in the SMILES, hydrogens last, ±0.1 kcal/mol):

Cl[C@@H]1CO[C@H](Cc2ccccc2)C1:

conformer: shape | energy above the lowest (kcal/mol)
1: O4-C5-C6-C7 -62°; C5-C6-C7-C8 76° | 0.00
2: O4-C5-C6-C7 178°; C5-C6-C7-C8 103° | 0.17
3: O4-C5-C6-C7 62°; C5-C6-C7-C8 93° | 0.98
4: O4-C5-C6-C7 65°; C5-C6-C7-C8 92° | 1.27

CCCC(=O)c1cccc(C(=O)N[C@@]2(N)NCC[C@H]2CC)c1:

1: C1-C2-C3-C4 -61°; C2-C3-C4-O5 104°; C3-C4-C6-C7 -8°; C9-C10-C11-O12 -18°; C10-C11-N13-C14 176°; hydrogen bond N15-H···O12 2.19 Å | 0.00
2: C1-C2-C3-C4 -179°; C2-C3-C4-O5 1°; C3-C4-C6-C7 -179°; C9-C10-C11-O12 -22°; C10-C11-N13-C14 -173°; hydrogen bond N15-H···O12 2.20 Å | 0.08
3: C1-C2-C3-C4 -179°; C2-C3-C4-O5 98°; C3-C4-C6-C7 -3°; C9-C10-C11-O12 -159°; C10-C11-N13-C14 174°; hydrogen bond N15-H···O12 2.24 Å | 0.52
4: C1-C2-C3-C4 -180°; C2-C3-C4-O5 0°; C3-C4-C6-C7 0°; C9-C10-C11-O12 -15°; C10-C11-N13-C14 -175°; hydrogen bond N15-H···O12 2.25 Å | 0.54
5: C1-C2-C3-C4 -72°; C2-C3-C4-O5 -7°; C3-C4-C6-C7 3°; C9-C10-C11-O12 19°; C10-C11-N13-C14 -178°; hydrogen bond N16-H···O12 2.27 Å | 1.06

CC(C)[C@@H]1CCC(=O)[C@@H](O)C1:

1: C1-C2-C4-C5 73°; C7-C9-O10-H25 -10°; hydrogen bond O10-H···O8 2.04 Å | 0.00
2: C1-C2-C4-C5 -46°; C7-C9-O10-H25 -9°; hydrogen bond O10-H···O8 2.05 Å | 0.21
3: C1-C2-C4-C5 68°; C7-C9-O10-H25 -20°; hydrogen bond O10-H···O8 2.08 Å | 0.76
4: C1-C2-C4-C5 -179°; C7-C9-O10-H25 85° | 2.70

O=C(O)c1cccc2cc(S)[nH]c12:

1: O1-C2-O3-H14 0°; O1-C2-C4-C5 -179°; C9-C10-S11-H19 -108°; hydrogen bond N12-H···O1 2.20 Å | 0.00
2: O1-C2-O3-H14 0°; O1-C2-C4-C5 -179°; C9-C10-S11-H19 2°; hydrogen bond N12-H···O1 2.16 Å | 1.37
3: O1-C2-O3-H14 0°; O1-C2-C4-C5 1°; C9-C10-S11-H19 -104° | 1.92
4: O1-C2-O3-H14 0°; O1-C2-C4-C5 0°; C9-C10-S11-H19 0° | 3.45

O=C(Oc1ncco1)c1ncccc1C(F)(F)F:

1: O1-C2-O3-C4 0°; C2-O3-C4-N5 -102°; O1-C2-C9-N10 -132°; C13-C14-C15-F16 101° | 0.00
2: O1-C2-O3-C4 0°; C2-O3-C4-N5 -99°; O1-C2-C9-N10 132°; C13-C14-C15-F16 -101° | 0.13
3: O1-C2-O3-C4 -160°; C2-O3-C4-N5 42°; O1-C2-C9-N10 -128°; C13-C14-C15-F16 99° | 0.13
4: O1-C2-O3-C4 -4°; C2-O3-C4-N5 -91°; O1-C2-C9-N10 -56°; C13-C14-C15-F16 24° | 0.60

C/C=N/CCC#N:

1: C2-N3-C4-C5 -112°; N3-C4-C5-C6 67° | 0.00
2: C2-N3-C4-C5 -178°; N3-C4-C5-C6 180° | 2.05